Bond strengths (computed, isolated molecules, 298.15 K, machine-learned potential, ±0.02 eV):

C=CCc1ccc(C=O)o1

bond: radicals formed | bond dissociation enthalpy (eV)
C-H: C=C[CH]c1ccc(C=O)o1 + [H] | 3.277
C-C: [CH]=C + [CH2]c1ccc(C=O)o1 | 3.640
C-H: C=CCc1ccc([C]=O)o1 + [H] | 3.958
C-C: [CH2]C=C + O=Cc1cc[c]o1 | 4.237
C-C: C=CCc1cc[c]o1 + [CH]=O | 4.634
C-H: C=[C]Cc1ccc(C=O)o1 + [H] | 4.721
C-H: [CH]=CCc1ccc(C=O)o1 + [H] | 4.858
C-H: C=CCc1c[c]c(C=O)o1 + [H] | 5.216
C-H: C=CCc1[c]cc(C=O)o1 + [H] | 5.217

CSC1CN(S)CCO1

N-S: CSC1C[N]CCO1 + [SH] | 2.697
S-H: CSC1CN([S])CCO1 + [H] | 3.069
C-S: C[S] + SN1C[CH]OCC1 | 3.092
C-S: [CH3] + [S]C1CN(S)CCO1 | 3.213
C-H: CS[C]1CN(S)CCO1 + [H] | 4.011
C-H: CSC1[CH]N(S)CCO1 + [H] | 4.100
C-H: CSC1CN(S)[CH]CO1 + [H] | 4.114
C-H: [CH2]SC1CN(S)CCO1 + [H] | 4.118
C-H: CSC1CN(S)C[CH]O1 + [H] | 4.229

COc1cccc(OCN(C)C)c1

C-O: COc1cccc([O])c1 + [CH2]N(C)C | 2.674
C-O: [CH3] + CN(C)COc1cccc([O])c1 | 2.767
C-N: C[N]COc1cccc(OC)c1 + [CH3] | 3.533
C-N: [CH2]Oc1cccc(OC)c1 + C[N]C | 3.551
C-H: COc1cccc(O[CH]N(C)C)c1 + [H] | 4.085
C-H: [CH2]N(C)COc1cccc(OC)c1 + [H] | 4.096
C-H: [CH2]Oc1cccc(OCN(C)C)c1 + [H] | 4.233
C-O: COc1c[c]ccc1 + CN(C)C[O] | 4.398
C-O: C[O] + CN(C)COc1c[c]ccc1 | 4.414
C-H: COc1c[c]cc(OCN(C)C)c1 + [H] | 4.872
C-H: COc1[c]c(OCN(C)C)ccc1 + [H] | 4.892
C-H: COc1cc[c]c(OCN(C)C)c1 + [H] | 4.925
C-H: COc1[c]ccc(OCN(C)C)c1 + [H] | 4.927

CC(=O)CCC(S)CN

C-S: CC(=O)CC[CH]CN + [SH] | 3.298
C-C: CC(=O)CC[CH]S + [CH2]N | 3.386
C-C: [CH2]CC(C)=O + NC[CH]S | 3.638
C-C: [CH2]C(C)=O + [CH2]C(S)CN | 3.648
C-C: C[C]=O + [CH2]CC(S)CN | 3.684
C-C: [CH3] + NCC(S)CC[C]=O | 3.697
C-N: [CH2]C(S)CCC(C)=O + [NH2] | 3.728
S-H: CC(=O)CCC([S])CN + [H] | 3.792
C-H: CC(=O)CC[C](S)CN + [H] | 3.984
C-H: CC(=O)[CH]CC(S)CN + [H] | 4.015
C-H: CC(=O)CCC(S)[CH]N + [H] | 4.020
C-H: [CH2]C(=O)CCC(S)CN + [H] | 4.182
C-H: CC(=O)C[CH]C(S)CN + [H] | 4.284
N-H: CC(=O)CCC(S)C[NH] + [H] | 4.349